Calculated bond dissociation enthalpy by substituent (isolated molecules, 298.15 K, from a machine-learned potential, ±2 kJ/mol)

| substituent | molecule | product | bond dissociation enthalpy (kJ/mol) |
| --- | --- | --- | --- |
| aminomethyl | NCCOC(=O)CCF | NCCO[C]=O + [CH2]CF | 391 |
| vinyl | C=CCOC(=O)CCF | C=CCO[C]=O + [CH2]CF | 392 |
| silyl | O=C(CCF)OC[SiH3] | O=[C]OC[SiH3] + [CH2]CF | 392 |
| H | COC(=O)CCF | CO[C]=O + [CH2]CF | 393 |
| 2-oxopropyl | CC(=O)CCOC(=O)CCF | CC(=O)CCO[C]=O + [CH2]CF | 395 |
| cyanomethyl | N#CCCOC(=O)CCF | N#CCCO[C]=O + [CH2]CF | 398 |

| substituent | molecule | product | bond dissociation enthalpy (kJ/mol) |
| --- | --- | --- | --- |
| tert-butyl | CC(C)(C)c1cncc(Br)c1 | CC(C)(C)c1cn[c]c(Br)c1 + [H] | 454 |
| H | Brc1cccnc1 | Brc1[c]nccc1 + [H] | 454 |
| methyl | Cc1cncc(Br)c1 | Cc1cn[c]c(Br)c1 + [H] | 454 |
| isopropyl | CC(C)c1cncc(Br)c1 | CC(C)c1cn[c]c(Br)c1 + [H] | 454 |
| aminomethyl | NCc1cncc(Br)c1 | NCc1cn[c]c(Br)c1 + [H] | 454 |
| benzyl | Brc1cncc(Cc2ccccc2)c1 | Brc1[c]ncc(Cc2ccccc2)c1 + [H] | 455 |
| acetyl | CC(=O)c1cncc(Br)c1 | CC(=O)c1cn[c]c(Br)c1 + [H] | 455 |
| cyclopropyl | Brc1cncc(C2CC2)c1 | Brc1[c]ncc(C2CC2)c1 + [H] | 455 |
| phenyl | Brc1cncc(-c2ccccc2)c1 | Brc1[c]ncc(-c2ccccc2)c1 + [H] | 455 |
| ethynyl | C#Cc1cncc(Br)c1 | C#Cc1cn[c]c(Br)c1 + [H] | 456 |
| carbamoyl | NC(=O)c1cncc(Br)c1 | NC(=O)c1cn[c]c(Br)c1 + [H] | 456 |
| methylsulfonyl | CS(=O)(=O)c1cncc(Br)c1 | CS(=O)(=O)c1cn[c]c(Br)c1 + [H] | 456 |
| methylthio | CSc1cncc(Br)c1 | CSc1cn[c]c(Br)c1 + [H] | 456 |
| bromo | Brc1cncc(Br)c1 | Brc1[c]ncc(Br)c1 + [H] | 457 |
| mercapto | Sc1cncc(Br)c1 | Sc1cn[c]c(Br)c1 + [H] | 457 |
| acetoxy | CC(=O)Oc1cncc(Br)c1 | CC(=O)Oc1cn[c]c(Br)c1 + [H] | 457 |
| chloro | Clc1cncc(Br)c1 | Clc1cn[c]c(Br)c1 + [H] | 458 |
| methoxy | COc1cncc(Br)c1 | COc1cn[c]c(Br)c1 + [H] | 458 |
| dimethylamino | CN(C)c1cncc(Br)c1 | CN(C)c1cn[c]c(Br)c1 + [H] | 459 |
| acetamido | CC(=O)Nc1cncc(Br)c1 | CC(=O)Nc1cn[c]c(Br)c1 + [H] | 459 |